## Conformers, calculated (gas phase, atoms numbered as in the SMILES, hydrogens last, machine-learned potential, ±0.4 kJ/mol)

### C[C@@]1(N)N[C@@H]1Cl

conformer  shape               energy above the lowest (kJ/mol)
1          C1-C2-N3-H10 -175°  0.0
2          C1-C2-N3-H10 -38°   3.2

### CSCN(C)c1c(CO)ccc2cnc(C(C)(C)C)nc12

conformer  shape                                                                                         energy above the lowest (kJ/mol)
1          C1-S2-C3-N4 87°; S2-C3-N4-C5 165°; C3-N4-C6-C7 116°; C6-C7-C8-O9 -93°; C7-C8-O9-H32 63°       0.0
2          C1-S2-C3-N4 77°; S2-C3-N4-C5 73°; C3-N4-C6-C7 131°; C6-C7-C8-O9 -42°; C7-C8-O9-H32 46°        3.2
3          C1-S2-C3-N4 91°; S2-C3-N4-C5 170°; C3-N4-C6-C7 114°; C6-C7-C8-O9 43°; C7-C8-O9-H32 -54°       6.9
4          C1-S2-C3-N4 -61°; S2-C3-N4-C5 -71°; C3-N4-C6-C7 -122°; C6-C7-C8-O9 -177°; C7-C8-O9-H32 -180°  9.3
5          C1-S2-C3-N4 64°; S2-C3-N4-C5 73°; C3-N4-C6-C7 123°; C6-C7-C8-O9 166°; C7-C8-O9-H32 -72°       10.1

### O/N=C/[C@@H]1NC[C@@H]2CNCC[C@@H]21

conformer  shape                                                                        energy above the lowest (kJ/mol)
1          H13-O1-N2-C3 -179°; N2-C3-C4-N5 -128°; C6 on C7 axial; C4 on C12 equatorial  0.0
2          H13-O1-N2-C3 178°; N2-C3-C4-N5 9°; C6 on C7 axial; C4 on C12 equatorial      0.9
3          H13-O1-N2-C3 177°; N2-C3-C4-N5 7°; C6 on C7 axial; C4 on C12 equatorial      3.9
4          H13-O1-N2-C3 -178°; N2-C3-C4-N5 -124°; C6 on C7 axial; C4 on C12 equatorial  9.7

### CO[C@@]1(C(=O)O)CCO[C@H](Br)C1

conformer  shape                                                                                                               energy above the lowest (kJ/mol)
1          C1-O2-C3-C4 63°; O2-C3-C4-O5 -144°; C3-C4-O6-H16 177°; O2 on C3 axial; C4 on C3 equatorial; Br11 on C10 equatorial  0.0
2          C1-O2-C3-C4 69°; O2-C3-C4-O5 7°; C3-C4-O6-H16 -178°; O2 on C3 axial; C4 on C3 equatorial; Br11 on C10 equatorial    0.1
3          C1-O2-C3-C4 -69°; O2-C3-C4-O5 -7°; C3-C4-O6-H16 177°; O2 on C3 axial; C4 on C3 equatorial; Br11 on C10 equatorial   0.6
4          C1-O2-C3-C4 -64°; O2-C3-C4-O5 150°; C3-C4-O6-H16 -176°                                                              7.6
5          C1-O2-C3-C4 62°; O2-C3-C4-O5 -89°; C3-C4-O6-H16 -176°                                                               9.1

### Cc1cc(C(=O)Oc2ccccc2)cnn1

conformer  shape                                                 energy above the lowest (kJ/mol)
1          C3-C4-C5-O6 0°; C4-C5-O7-C8 179°; C5-O7-C8-C9 -122°   0.0
2          C3-C4-C5-O6 -1°; C4-C5-O7-C8 180°; C5-O7-C8-C9 104°   0.1
3          C3-C4-C5-O6 -180°; C4-C5-O7-C8 180°; C5-O7-C8-C9 91°  1.1
4          C3-C4-C5-O6 -143°; C4-C5-O7-C8 34°; C5-O7-C8-C9 46°   25.8

### O/N=C/[C@@]1(C(F)(F)F)CCN[C@@H]2NCCC[C@H]21

conformer  shape                                                   energy above the lowest (kJ/mol)
1          H18-O1-N2-C3 178°; N2-C3-C4-C5 134°; C3-C4-C5-F6 61°    0.0
2          H18-O1-N2-C3 -180°; N2-C3-C4-C5 -110°; C3-C4-C5-F6 71°  0.2
3          H18-O1-N2-C3 -179°; N2-C3-C4-C5 -100°; C3-C4-C5-F6 67°  1.6
4          H18-O1-N2-C3 179°; N2-C3-C4-C5 4°; C3-C4-C5-F6 58°      2.7